Bond dissociation enthalpies of COC(=O)CC(C)CBr (computed, isolated molecules, 298.15 K, ±0.02 eV)

bond	radicals formed	bond dissociation enthalpy (eV)
C-O	[CH3] (methyl radical) + CC(CBr)CC([O])=O	3.838
C-O	C[O] (methoxy radical) + CC(CBr)C[C]=O	4.375
C-C	CO[C]=O + [CH2]C(C)CBr	4.111
C-C	[CH2]C(=O)OC + C[CH]CBr	3.572
C-C	COC(=O)C[CH]CBr + [CH3] (methyl radical)	3.775
C-C	C[CH]CC(=O)OC + [CH2]Br	3.897
C-Br	[CH2]C(C)CC(=O)OC + [Br] (bromine atom)	3.138
C-H	[CH2]OC(=O)CC(C)CBr + [H] (hydrogen atom)	4.343
C-H	COC(=O)[CH]C(C)CBr + [H] (hydrogen atom)	4.145
C-H	COC(=O)C[C](C)CBr + [H] (hydrogen atom)	4.099
C-H	[CH2]C(CBr)CC(=O)OC + [H] (hydrogen atom)	4.435
C-H	COC(=O)CC(C)[CH]Br + [H] (hydrogen atom)	4.315